Deprotonation enthalpies (calculated, isolated molecules, 298.15 K, ±0.019 eV):

NC(=S)CCCO

ion formed	atom	deprotonation enthalpy (eV)
[NH-]C(=S)CCCO	N	14.881

C=CCC(=O)CC

ion formed	atom	deprotonation enthalpy (eV)
C=C[CH-]C(=O)CC	C	15.290
C=CCC(=O)[CH-]C	C	15.807

C#CC1CC1C=CC=C

ion formed	atom	deprotonation enthalpy (eV)
[C-]#CC1CC1C=CC=C	C	16.274